Computed reaction thermochemistry (gas phase, 298.15 K, machine-learned potential, ±2 kJ/mol)

reaction: type; reaction enthalpy (kJ/mol)
- N#Cc1cnnnc1 + O → NC(=O)c1cnnnc1: addition of water to the C≡N bond; -86.1